One bond to hydrogen stretched or pressed: calculated positions (Å) and forces (eV/Å, ±0.009); atoms in the order of the SMILES, hydrogens last

molecule                      bond    relaxed length (Å)  length (Å)  force on H, away from its neighbour (eV/Å)  energy above the relaxed shape (eV)
C=CC/C=C/[C@H]1C[C@H]1C(=C)C  C3–H16  1.09                0.96        6.28                                        0.36
CC[C@H](CP(C)C)N=O            C6–H19  1.09                1.00        3.75                                        0.15

**C=CC/C=C/[C@H]1C[C@H]1C(=C)C**

27
positions, forces
C 4.19 -1.06 -1.77 0.01 -0.01 0.00
C 3.16 -0.50 -1.12 0.03 -0.06 -0.10
C 2.47 -1.11 0.06 -0.38 -3.70 -4.63
C 1.02 -1.38 -0.23 -0.02 -0.10 -0.11
C 0.01 -0.79 0.41 0.07 0.01 0.02
C -1.41 -1.03 0.11 -0.03 0.02 0.00
C -2.42 -0.96 1.24 0.02 0.00 0.03
C -2.41 0.12 0.21 -0.02 0.00 -0.02
C -1.93 1.50 0.50 0.00 0.00 0.00
C -1.95 2.03 1.73 -0.02 -0.01 0.03
C -1.42 2.25 -0.69 0.00 0.01 -0.02
H 4.65 -0.57 -2.62 0.00 0.00 0.01
H 4.60 -2.01 -1.45 -0.02 0.02 -0.01
H 2.77 0.45 -1.46 0.00 0.01 0.00
H 2.98 -2.04 0.32 -0.02 -0.05 -0.09
H 2.53 -0.52 0.81 0.39 3.87 4.93
H 0.81 -2.09 -1.03 -0.03 0.00 -0.01
H 0.23 -0.08 1.20 -0.01 0.01 0.00
H -1.60 -1.75 -0.67 0.00 -0.01 0.00
H -3.24 -1.67 1.22 -0.01 -0.01 0.00
H -2.04 -0.73 2.22 0.00 0.00 -0.01
H -3.19 0.08 -0.54 0.02 0.00 0.01
H -1.59 3.03 1.90 0.00 0.00 0.00
H -2.34 1.48 2.57 0.01 0.01 -0.01
H -2.18 2.31 -1.47 0.00 0.00 0.01
H -1.10 3.25 -0.43 0.00 0.00 0.01
H -0.57 1.72 -1.13 0.00 0.00 0.00

**CC[C@H](CP(C)C)N=O**

23
positions, forces
C -2.22 -2.29 0.69 0.01 -0.02 0.00
C -1.68 -0.87 0.71 0.00 -0.01 0.00
C -0.80 -0.57 -0.50 -0.01 0.04 0.00
C -0.15 0.81 -0.43 -0.03 0.01 0.00
P 1.21 0.91 0.82 0.05 -0.02 -0.03
C 1.70 2.65 0.51 2.50 -2.17 -1.29
C 2.53 0.06 -0.13 0.00 -0.02 -0.01
N -1.69 -0.54 -1.69 0.01 -0.02 -0.01
O -1.37 -1.31 -2.56 -0.01 0.02 0.01
H -2.84 -2.48 1.57 0.00 0.00 -0.01
H -2.83 -2.48 -0.19 0.00 0.01 0.01
H -1.41 -3.02 0.69 -0.01 0.01 0.00
H -1.09 -0.70 1.61 0.00 0.00 0.00
H -2.50 -0.15 0.72 0.00 0.00 0.00
H -0.06 -1.35 -0.66 0.02 -0.02 -0.01
H -0.91 1.55 -0.17 0.01 -0.02 -0.01
H 0.25 1.09 -1.41 0.00 0.00 0.00
H 2.63 2.86 1.04 0.05 -0.05 -0.03
H 1.00 3.27 0.87 -2.64 2.30 1.34
H 1.85 2.85 -0.55 0.05 -0.05 0.00
H 3.48 0.20 0.39 0.00 0.00 0.00
H 2.63 0.47 -1.14 0.00 -0.01 0.02
H 2.33 -1.00 -0.19 0.00 0.01 0.00